## Reaction enthalpies from bond strengths (computed, gas phase, 298.15 K, bond dissociation enthalpies in kcal/mol, ±0.6 kcal/mol)

FC(F)(F)CCc1cccc(S)c1 + CCl -> CCC(F)(F)F + Sc1cccc(CCl)c1
Broken: C-C in FC(F)(F)CCc1cccc(S)c1 80.9, C-Cl in CCl 83.6
Formed: C-C in CCC(F)(F)F 93.9, C-Cl in Sc1cccc(CCl)c1 71.4
ΔH = 164.5 - 165.3 = -0.8 kcal/mol